## Deprotonation enthalpies, computed (isolated molecules, 298.15 K, machine-learned potential, ±2 kJ/mol)

### CC(=O)NCC(C)COC(C)=O

| ion formed | atom | deprotonation enthalpy (kJ/mol) |
| --- | --- | --- |
| CC(=O)[N-]CC(C)COC(C)=O | N | 1488.9 |
| [CH2-]C(=O)OCC(C)CNC(C)=O | C | 1499.3 |
| [CH2-]C(=O)NCC(C)COC(C)=O | C | 1565.2 |

### CC(=O)NCC(C)CS(C)(=O)=O

| ion formed | atom | deprotonation enthalpy (kJ/mol) |
| --- | --- | --- |
| CC(=O)[N-]CC(C)CS(C)(=O)=O | N | 1453.9 |
| [CH2-]S(=O)(=O)CC(C)CNC(C)=O | C | 1496.4 |
| CC(=O)NCC(C)[CH-]S(C)(=O)=O | C | 1498.2 |
| [CH2-]C(=O)NCC(C)CS(C)(=O)=O | C | 1531.2 |

### CC(=O)OCC(C)CBr

| ion formed | atom | deprotonation enthalpy (kJ/mol) |
| --- | --- | --- |
| [CH2-]C(=O)OCC(C)CBr | C | 1532.9 |

### CC(=O)OCC(C)CC(=O)O

| ion formed | atom | deprotonation enthalpy (kJ/mol) |
| --- | --- | --- |
| CC(=O)OCC(C)CC(=O)[O-] | O | 1428.5 |
| [CH2-]C(=O)OCC(C)CC(=O)O | C | 1503.4 |
| CC(=O)OCC(C)[CH-]C(=O)O | C | 1515.0 |

### CC(=O)OCC(C)CC(C)(C)C

| ion formed | atom | deprotonation enthalpy (kJ/mol) |
| --- | --- | --- |
| [CH2-]C(=O)OCC(C)CC(C)(C)C | C | 1545.0 |

### CC(=O)OCC(C)CC1CC1

| ion formed | atom | deprotonation enthalpy (kJ/mol) |
| --- | --- | --- |
| [CH2-]C(=O)OCC(C)CC1CC1 | C | 1545.2 |

### CC(=O)OCC(C)CC=O

| ion formed | atom | deprotonation enthalpy (kJ/mol) |
| --- | --- | --- |
| CC(=O)OCC(C)[CH-]C=O | C | 1502.8 |
| [CH2-]C(=O)OCC(C)CC=O | C | 1524.7 |

### CC(=O)OCC(C)CCN

| ion formed | atom | deprotonation enthalpy (kJ/mol) |
| --- | --- | --- |
| [CH2-]C(=O)OCC(C)CCN | C | 1533.5 |
| CC(=O)OCC(C)CC[NH-] | N | 1621.5 |

### CC(=O)OCC(C)CCO

| ion formed | atom | deprotonation enthalpy (kJ/mol) |
| --- | --- | --- |
| [CH2-]C(=O)OCC(C)CCO | C | 1512.2 |
| CC(=O)OCC(C)CC[O-] | O | 1556.3 |

### CC(C)CC(C)CC#N

| ion formed | atom | deprotonation enthalpy (kJ/mol) |
| --- | --- | --- |
| CC(C)CC(C)[CH-]C#N | C | 1559.0 |

### CC(C)CC(C)CC(=O)O

| ion formed | atom | deprotonation enthalpy (kJ/mol) |
| --- | --- | --- |
| CC(C)CC(C)CC(=O)[O-] | O | 1437.0 |
| CC(C)CC(C)[CH-]C(=O)O | C | 1533.8 |